Computed bond lengths and angles (gas phase, atoms numbered as in the SMILES, hydrogens last)

C=CCC(Br)=C=O:

bond: length (Å)
- C1=C2: 1.330
- C2-C3: 1.500
- C3-C4: 1.503
- C4-Br5: 1.889
- C4=C6: 1.314
- C6=O7: 1.164

angle: value (degrees)
- C1-C2-C3: 123.6
- C2-C3-C4: 112.4
- C3-C4-Br5: 119.7
- C3-C4-C6: 124.8
- Br5-C4-C6: 115.4
- C4-C6-O7: 179.6

F[C@H](COC(F)(F)F)c1cccs1:

bond: length (Å)
- F1-C2: 1.388
- C2-C3: 1.509
- C3-O4: 1.431
- O4-C5: 1.338
- C5-F6: 1.337
- C5-F7: 1.340
- C5-F8: 1.318
- C2-C9: 1.489
- C9:C10: 1.367
- C10:C11: 1.420
- C11:C12: 1.366
- C12:S13: 1.710
- S13:C9: 1.720

angle: value (degrees)
- F1-C2-C3: 108.1
- F1-C2-C9: 110.4
- C3-C2-C9: 111.8
- C2-C3-O4: 107.1
- C3-O4-C5: 114.8
- O4-C5-F6: 112.6
- O4-C5-F7: 112.4
- O4-C5-F8: 108.4
- F6-C5-F7: 106.5
- F6-C5-F8: 108.5
- F7-C5-F8: 108.4
- C2-C9-C10: 127.0
- C2-C9-S13: 121.7
- C10-C9-S13: 111.2

OC/C=C(\c1ccco1)C1CC1:

bond: length (Å)
- O1-C2: 1.422
- C2-C3: 1.503
- C3=C4: 1.345
- C4-C5: 1.457
- C5:C6: 1.364
- C6:C7: 1.429
- C7:C8: 1.354
- C8:O9: 1.361
- C4-C10: 1.490
- C10-C11: 1.498
- C11-C12: 1.503
- O9:C5: 1.370
- C12-C10: 1.511

angle: value (degrees)
- O1-C2-C3: 113.0
- C2-C3-C4: 126.2
- C3-C4-C5: 124.4
- C3-C4-C10: 122.3
- C5-C4-C10: 113.3
- C4-C5-C6: 131.4
- C4-C5-O9: 119.3
- C6-C5-O9: 109.4
- C5-C6-C7: 106.8
- C6-C7-C8: 106.1
- C7-C8-O9: 110.6
- C8-O9-C5: 107.2
- C4-C10-C11: 121.8
- C4-C10-C12: 119.1

C=CO[C@H](/C=C\c1ccco1)c1ccco1:

bond: length (Å)
- C1=C2: 1.334
- C2-O3: 1.357
- O3-C4: 1.432
- C4-C5: 1.504
- C5=C6: 1.340
- C6-C7: 1.444
- C7:C8: 1.365
- C8:C9: 1.428
- C9:C10: 1.355
- C10:O11: 1.360
- C4-C12: 1.485
- C12:C13: 1.356
- C13:C14: 1.432
- C14:C15: 1.355
- C15:O16: 1.359
- O11:C7: 1.367
- O16:C12: 1.361

angle: value (degrees)
- C1-C2-O3: 128.5
- C2-O3-C4: 116.2
- O3-C4-C5: 109.7
- O3-C4-C12: 107.3
- C5-C4-C12: 111.2
- C4-C5-C6: 127.7
- C5-C6-C7: 129.4
- C6-C7-C8: 130.2
- C6-C7-O11: 120.3
- C8-C7-O11: 109.5
- C7-C8-C9: 106.7
- C8-C9-C10: 105.9
- C9-C10-O11: 110.7
- C10-O11-C7: 107.1

C#C[C@H]1CCC[C@H](C(F)F)[C@H]1Cl:

bond: length (Å)
- C1#C2: 1.205
- C2-C3: 1.464
- C3-C4: 1.537
- C4-C5: 1.522
- C5-C6: 1.524
- C6-C7: 1.533
- C7-C8: 1.512
- C8-F9: 1.364
- C8-F10: 1.360
- C7-C11: 1.523
- C11-Cl12: 1.795
- C11-C3: 1.532

angle: value (degrees)
- C1-C2-C3: 178.2
- C2-C3-C4: 110.8
- C2-C3-C11: 111.9
- C4-C3-C11: 108.8
- C3-C4-C5: 111.0
- C4-C5-C6: 110.9
- C5-C6-C7: 111.6
- C6-C7-C8: 110.9
- C6-C7-C11: 109.5
- C8-C7-C11: 111.4
- C7-C8-F9: 110.2
- C7-C8-F10: 109.8
- F9-C8-F10: 106.8
- C7-C11-Cl12: 111.4

C#C[C@H]1CCC[C@H](C(F)F)[C@@H]1Cl:

bond: length (Å)
- C1#C2: 1.206
- C2-C3: 1.466
- C3-C4: 1.535
- C4-C5: 1.523
- C5-C6: 1.526
- C6-C7: 1.527
- C7-C8: 1.509
- C8-F9: 1.360
- C8-F10: 1.361
- C7-C11: 1.525
- C11-Cl12: 1.802
- C11-C3: 1.536

angle: value (degrees)
- C1-C2-C3: 178.9
- C2-C3-C4: 111.5
- C2-C3-C11: 108.8
- C4-C3-C11: 111.4
- C3-C4-C5: 111.5
- C4-C5-C6: 111.2
- C5-C6-C7: 110.6
- C6-C7-C8: 111.6
- C6-C7-C11: 112.1
- C8-C7-C11: 111.6
- C7-C8-F9: 109.6
- C7-C8-F10: 110.1
- F9-C8-F10: 106.8
- C7-C11-Cl12: 111.0